Electron affinities of radicals (computed, isolated molecules, 298.15 K, ±2 kJ/mol)

radical	anion	electron affinity (kJ/mol)
[NH]C(=O)C(N)C(=O)NCCl	[NH-]C(=O)C(N)C(=O)NCCl	354.4
N[C](C(N)=O)C(=O)NCCl	NC(=O)[C-](N)C(=O)NCCl	216.2
NC(=O)C(N)C(=O)[N]CCl	NC(=O)C(N)C(=O)[N-]CCl	366.8
C=Cc1cccc([N]C(=O)CC(C)(C)C)c1	C=Cc1cccc([N-]C(=O)CC(C)(C)C)c1	273.7
C=Cc1cccc(NC(=O)[CH]C(C)(C)C)c1	C=Cc1cccc(NC(=O)[CH-]C(C)(C)C)c1	187.1
[CH2]C(=O)OC(Br)CCOc1ccccc1	[CH2-]C(=O)OC(Br)CCOc1ccccc1	239.5